**Geometry (computed, gas phase, Å, at the energy minimum)**

35
C10H18FNO5
O 0.49 1.32 -1.03
C 0.30 -1.95 2.10
C 0.07 -1.19 4.29
H 0.78 3.89 -1.37
H -1.41 -2.82 -1.31
O 0.70 -1.05 3.01
C -0.73 -0.79 -1.28
F 1.81 0.34 1.14
H 2.21 0.19 -1.34
H -0.94 4.30 -1.49
H 0.48 -0.39 4.90
C -0.46 2.12 -3.10
H 2.03 -2.31 0.94
H 0.53 2.41 -3.45
H -1.49 1.87 -1.22
C 1.04 -1.88 0.75
C 1.30 -0.50 0.16
C 0.02 0.17 -0.37
H -1.01 -1.09 4.19
O -0.50 -2.82 2.35
O -0.81 0.49 0.71
H 0.30 -2.16 4.72
H -0.67 1.11 -3.46
H 0.23 -3.62 0.13
H -0.15 -0.92 -2.19
H -1.61 -2.02 0.25
C -0.94 -2.13 -0.61
H -0.29 3.61 0.01
N 0.36 -2.69 -0.25
C -0.51 2.19 -1.59
H -1.70 -0.34 -1.53
C -0.23 3.58 -1.07
O 2.25 -0.63 -0.83
H -0.26 0.90 1.38
H -1.19 2.79 -3.54

Structure: COC(=O)[C@H]1NCC[C@](O)(OC(C)C)[C@@]1(O)F

35
C10H18FNO5
H 1.80 -2.41 1.53
H -1.72 3.97 3.37
C -0.23 1.79 -2.23
O 1.13 0.66 0.88
H -0.57 2.76 3.98
H -0.37 -3.26 -2.07
C -0.83 1.77 0.10
C 0.05 -0.37 -1.00
C 1.71 -3.10 0.69
H 1.48 -4.09 1.08
H -0.31 -2.52 0.30
H -1.68 -1.10 -0.60
N -0.32 2.55 -0.99
H 0.11 -4.60 -1.01
O -1.19 -0.87 -1.39
O -1.64 2.21 2.28
C 0.40 -3.62 -1.40
H 1.68 -0.10 0.64
H 1.33 -3.74 -1.96
O 1.03 -1.38 -0.79
H 0.20 2.44 -3.00
H 0.56 -0.07 -3.03
F -0.87 -0.36 1.17
C -0.09 0.44 0.31
C 0.59 0.51 -2.11
H -2.33 2.49 4.15
H -1.88 1.53 -0.08
C -1.55 2.91 3.53
H 1.63 0.75 -1.89
H 0.58 2.94 -0.72
H 2.66 -3.14 0.16
C -0.74 2.60 1.37
C 0.61 -2.65 -0.26
O 0.05 3.49 1.53
H -1.25 1.55 -2.55

Structure: COC(=O)[C@H]1NCC[C@@](O)(OC(C)C)[C@]1(O)F

22
C7H11NO3
H -1.99 -1.91 2.72
H -1.32 1.45 0.11
C 0.76 -0.56 0.07
H 1.13 -0.70 -3.18
H -2.61 -0.34 2.20
C 0.81 0.97 -0.28
N 0.93 -1.30 -1.17
C -1.79 -0.85 2.70
O -0.11 2.79 0.99
O -0.56 -0.58 2.01
H -0.35 0.95 -2.12
H 0.02 -1.67 -1.43
H 1.17 1.86 -2.25
H 1.56 -0.77 0.77
C 0.70 0.98 -1.81
H 2.46 -0.23 -2.13
C -0.54 -0.96 0.73
H -1.65 -0.46 3.70
O -1.46 -1.51 0.17
C 1.38 -0.34 -2.18
C -0.29 1.80 0.33
H 1.76 1.39 0.04

Structure: COC(=O)[C@H]1NCC[C@H]1C=O

36
C11H17N3O4S
C 0.12 0.28 -1.82
C -0.41 0.21 2.50
H 0.49 1.70 3.50
H -2.46 0.15 1.88
H -2.62 2.52 1.40
O 1.13 -1.06 1.25
H -0.50 -3.73 -2.61
H -1.17 3.20 3.59
H 2.31 -2.11 0.01
N 0.23 -1.10 -2.02
C 0.96 0.11 1.87
C 0.55 -3.84 -2.85
H -0.86 2.66 1.23
C 0.52 0.91 -2.95
H 0.74 -4.82 -3.28
H -1.21 -0.91 0.03
H -2.38 1.93 3.76
S 1.04 -2.66 -4.11
O 1.82 0.96 1.96
H 2.46 -0.35 -0.17
N -0.40 1.23 3.55
H -0.64 -0.78 2.91
H 0.16 2.47 -3.97
N -0.26 0.81 -0.59
C -1.54 0.62 1.51
O 0.73 2.20 -3.24
C 0.70 -1.21 -3.22
H -0.35 1.81 -0.66
C -1.46 2.21 3.24
C -1.66 2.12 1.74
O 0.94 -0.05 -3.86
H -2.33 0.36 -0.47
C -1.39 0.17 0.06
H 3.20 -1.15 1.22
H 1.15 -3.71 -1.95
C 2.36 -1.17 0.53

Structure: COC(=O)[C@H]1NCC[C@H]1CNc1nc(SC)oc1O

36
C11H17N3O4S
H -1.01 2.43 -1.15
O 2.60 1.28 2.35
C 0.48 0.36 -2.21
H -2.38 0.82 -2.47
H 4.06 -0.98 -0.87
H -1.00 -1.87 -2.87
C -0.70 0.31 -1.20
H -2.72 -1.62 2.42
C -1.25 -0.86 -3.21
H -1.87 1.55 0.10
N 0.11 1.96 0.52
C 0.24 1.11 1.61
H -1.88 -0.93 -4.09
H -2.64 -0.65 -1.52
C -0.35 -0.25 3.14
C 3.29 -0.82 -0.13
N -0.07 -0.05 -3.49
C -0.93 1.61 -0.44
H 1.01 2.10 0.09
C 1.31 0.89 2.40
H 3.67 -0.26 0.72
C -1.90 -0.08 -2.08
S -1.16 -1.34 4.22
H -3.18 -0.27 3.47
H 2.88 -1.77 0.18
H 0.62 -0.57 -4.01
O 2.24 -0.00 -0.68
O 0.94 0.00 3.40
C 1.62 -0.53 -1.74
H -3.41 -1.95 4.03
H 2.74 2.00 2.97
H 0.88 1.38 -2.27
O 1.92 -1.58 -2.25
C -2.78 -1.28 3.44
H -0.52 -0.49 -0.47
N -0.84 0.37 2.10

Structure: COC(=O)[C@H]1NCC[C@@H]1CNc1nc(SC)oc1O

34
C12H16N2O4
C 1.03 1.07 -4.12
H -0.15 0.76 0.02
C -2.22 -1.65 0.14
H -0.58 -1.80 2.45
H 2.31 0.61 0.38
H 1.58 1.74 -4.75
O 0.07 0.35 -4.73
H -2.15 -1.69 -2.02
C 1.92 1.24 -1.66
H 0.19 -1.90 -1.37
C -0.27 -0.91 -1.36
C 0.62 1.16 4.63
H 1.55 2.20 -1.30
N -0.54 -0.47 -3.78
O 0.44 -1.01 0.93
O -0.73 1.45 2.39
H -3.30 -1.83 0.10
H 2.96 1.39 -1.96
C 1.09 0.76 -2.80
H -0.27 1.68 4.95
C -1.78 -1.07 -1.20
H 1.25 1.84 4.06
H -2.16 0.20 1.07
H 1.16 0.75 5.48
C -0.41 0.33 2.71
C 0.07 -0.22 -2.65
H -1.74 -2.61 0.32
H 2.39 -0.69 -0.80
C -0.66 -0.90 1.85
N -1.95 -0.77 1.27
O 0.27 0.03 3.82
C 0.41 -0.16 -0.21
C 1.85 0.22 -0.52
H -2.25 -0.09 -1.33

Structure: COC(=O)[C@H]1NCC[C@H]2c3nocc3CC[C@@H]2O1